**Bonds broken and formed, calculated (gas phase, 298.15 K, bond dissociation enthalpies in kcal/mol, ±0.5 kcal/mol)**

CSc1cccc(OCS)c1 + C (methane) -> CS (methanethiol) + COc1cccc(SC)c1: ΔH 4.9 kcal/mol
  broken: S-C in CSc1cccc(OCS)c1 72.3, C-H in C (methane) 104.7
  formed: S-C in CS (methanethiol) 74.4, C-H in COc1cccc(SC)c1 97.7